**Isomers (calculated, isolated molecules, 298.15 K, from a machine-learned potential, ±3 kJ/mol)**

**C12H10O2**

isomer: ΔH relative to the lowest isomer listed (kJ/mol)
C#CCOC(=O)c1cccc(C=C)c1: 58.6
C#Cc1cccc(C(=O)OCC=C)c1: 51.0
C#Cc1cccc(C(=O)CC(C)=O)c1: 16.7
C#CCc1cccc(/C=C/C(=O)O)c1: 3.2
C#CC/C=C/c1cccc(C(=O)O)c1: 1.2
C#Cc1cccc(/C=C/CC(=O)O)c1: 0.0

**C10H9NO3**

COc1cc(Oc2ccccc2)no1: 270.3
COc1cc(Oc2ccccc2)on1: 263.7
OCc1cc(Oc2ccccc2)on1: 242.9
CC(=O)Cc1cc(-c2ccco2)no1: 235.4
COC(=O)c1cc2ccc(N)cc2o1: 41.5
NCc1ccc2cc(C(=O)O)oc2c1: 22.2
NC(=O)c1ccc2cc(CO)oc2c1: 19.8
NCc1cc2ccc(C(=O)O)cc2o1: 0.0

**C6H15NOSi**

C[Si](C)(C)[C@H](C=O)CN: 24.7
CN(C=O)C[Si](C)(C)C: 0.0